Calculated geometry and vibrations (isolated molecules, Å, at the energy minimum)

C=CCCSSC[SiH3], C5H12S2Si

20
C=CCCSSC[SiH3]
C -0.26 0.85 3.36
C -1.04 -0.08 2.84
C -1.55 -0.07 1.43
C -1.02 -1.25 0.63
S -1.59 -1.29 -1.09
S -0.62 0.31 -1.90
C 1.00 -0.36 -2.34
Si 2.06 0.98 -3.12
H 0.05 1.71 2.78
H 0.10 0.79 4.38
H -1.33 -0.94 3.45
H -1.24 0.86 0.94
H -2.64 -0.10 1.42
H 0.07 -1.28 0.64
H -1.38 -2.20 1.05
H 0.87 -1.19 -3.03
H 1.50 -0.73 -1.44
H 2.30 2.06 -2.15
H 3.35 0.38 -3.52
H 1.38 1.53 -4.31

Harmonic vibrations (cm^-1): 23, 45, 62, 79, 108, 129, 142, 188, 236, 264, 347, 439, 521, 524, 555, 625, 739, 746, 762, 787, 833, 938, 941, 942, 961, 967, 974, 1022, 1056, 1086, 1098, 1145, 1222, 1241, 1311, 1325, 1350, 1436, 1458, 1462, 1495, 1693, 2257, 2264, 2269, 3037, 3044, 3045, 3085, 3105, 3108, 3138, 3146, 3237
Zero-point energy: 4.216 eV
Entropy at 298.15 K (vibrations below 60 cm^-1 counted as 60): 463.8 J/(mol K)
Rotational constants (GHz): 1.673, 0.536, 0.437

C=CCCc1cccc(B(O)O)c1, C10H13BO2

26
C=CCCc1cccc(B(O)O)c1
C -0.46 0.27 3.18
C -1.51 0.76 2.53
C -2.24 0.04 1.44
C -2.08 0.72 0.07
C -0.66 0.66 -0.42
C 0.20 1.75 -0.29
C 1.52 1.67 -0.70
C 2.00 0.49 -1.25
C 1.17 -0.63 -1.39
B 1.68 -1.98 -2.00
O 2.96 -2.19 -2.42
O 0.79 -3.00 -2.13
C -0.15 -0.51 -0.97
H -0.07 -0.72 2.96
H 0.05 0.84 3.95
H -1.86 1.76 2.77
H -3.31 0.00 1.68
H -1.88 -0.99 1.38
H -2.73 0.23 -0.64
H -2.40 1.76 0.15
H -0.17 2.67 0.14
H 2.18 2.53 -0.60
H 3.04 0.45 -1.57
H 3.54 -1.44 -2.31
H 1.21 -3.78 -2.51
H -0.81 -1.37 -1.08

Harmonic vibrations (cm^-1): 17, 23, 54, 81, 118, 139, 167, 241, 322, 344, 347, 414, 426, 441, 492, 501, 534, 558, 595, 653, 691, 704, 717, 801, 836, 869, 920, 936, 937, 957, 975, 992, 1002, 1016, 1018, 1031, 1035, 1098, 1116, 1140, 1196, 1221, 1239, 1248, 1308, 1322, 1346, 1353, 1369, 1390, 1416, 1458, 1465, 1488, 1496, 1528, 1633, 1652, 1695, 3030, 3039, 3078, 3090, 3133, 3144, 3147, 3169, 3172, 3196, 3233, 3861, 3896
Zero-point energy: 5.844 eV
Entropy at 298.15 K (vibrations below 60 cm^-1 counted as 60): 473.5 J/(mol K)
Rotational constants (GHz): 1.309, 0.445, 0.401

CO[C@H]1CCN(Br)C1, C5H10BrNO

18
CO[C@H]1CCN(Br)C1
C -1.88 1.48 0.88
O -0.54 1.06 1.05
C 0.05 0.67 -0.17
C 1.53 0.34 0.09
C 1.61 -1.17 -0.01
N 0.66 -1.40 -1.11
Br 0.26 -3.23 -1.31
C -0.54 -0.65 -0.70
H -2.51 0.69 0.48
H -1.93 2.35 0.21
H -2.25 1.77 1.86
H -0.06 1.47 -0.90
H 2.16 0.80 -0.67
H 1.83 0.72 1.07
H 2.59 -1.56 -0.28
H 1.27 -1.65 0.92
H -1.21 -0.54 -1.55
H -1.06 -1.15 0.12

Harmonic vibrations (cm^-1): 51, 112, 153, 209, 239, 281, 310, 401, 430, 488, 663, 721, 832, 884, 959, 971, 993, 1030, 1092, 1108, 1147, 1162, 1187, 1202, 1234, 1251, 1263, 1320, 1331, 1346, 1364, 1401, 1480, 1484, 1501, 1506, 1516, 1524, 2996, 2998, 3002, 3024, 3056, 3084, 3119, 3127, 3143, 3144
Zero-point energy: 4.144 eV
Entropy at 298.15 K (vibrations below 60 cm^-1 counted as 60): 388.8 J/(mol K)
Rotational constants (GHz): 3.320, 0.659, 0.581

C=C[C@H](OC/C=C/c1ccco1)c1cccs1, C14H14O2S

31
C=C[C@H](OC/C=C/c1ccco1)c1cccs1
C 3.09 -0.15 2.41
C 2.01 0.38 2.98
C 0.64 0.36 2.37
O 0.70 -0.31 1.14
C -0.58 -0.52 0.56
C -0.42 -1.36 -0.66
C -0.79 -0.96 -1.87
C -0.68 -1.75 -3.08
C -1.00 -1.47 -4.38
C -0.67 -2.64 -5.13
C -0.17 -3.53 -4.24
O -0.17 -3.01 -2.99
C 0.09 1.76 2.23
C -1.01 2.29 2.84
C -1.25 3.64 2.46
C -0.32 4.10 1.57
S 0.84 2.90 1.19
H 4.05 -0.10 2.90
H 3.03 -0.64 1.45
H 2.08 0.87 3.94
H -0.05 -0.17 3.05
H -1.23 -1.02 1.29
H -1.04 0.44 0.29
H 0.03 -2.34 -0.52
H -1.22 0.03 -2.01
H -1.43 -0.55 -4.74
H -0.78 -2.79 -6.19
H 0.22 -4.53 -4.33
H -1.63 1.74 3.53
H -2.07 4.24 2.83
H -0.27 5.07 1.11

Harmonic vibrations (cm^-1): 16, 27, 31, 46, 72, 79, 109, 144, 167, 175, 205, 240, 294, 338, 363, 381, 419, 510, 539, 562, 604, 605, 627, 666, 689, 715, 735, 748, 762, 784, 808, 843, 848, 875, 879, 899, 914, 943, 952, 973, 984, 986, 1014, 1024, 1033, 1059, 1098, 1100, 1106, 1140, 1164, 1188, 1203, 1227, 1238, 1262, 1299, 1311, 1314, 1325, 1329, 1347, 1399, 1419, 1429, 1448, 1478, 1514, 1534, 1576, 1610, 1694, 1720, 2960, 2975, 3039, 3158, 3169, 3172, 3182, 3204, 3223, 3252, 3258, 3258, 3269, 3293
Zero-point energy: 6.668 eV
Entropy at 298.15 K (vibrations below 60 cm^-1 counted as 60): 545.5 J/(mol K)
Rotational constants (GHz): 0.806, 0.174, 0.156